**Isomers (computed, gas phase, 298.15 K)**

C20H27N3S (±1 kcal/mol)

| isomer | ΔH relative to the lowest isomer listed (kcal/mol) |
| --- | --- |
| C#C[C@H]1C[C@@H]2[C@H]3CCCC[C@](CN)([C@@H](C)c4cnccn4)[C@H]3S[C@@H]21 | 6.7 |
| CNc1cc(C#C/N=C\[C@H]2CC[C@@H](C)CCSC2)cc2c1NCC2 | 0.0 |

C6H14N2OSi (±0.2 kcal/mol)

| isomer | ΔH relative to the lowest isomer listed (kcal/mol) |
| --- | --- |
| CC(=O)N/C=C/N(C)C[SiH3] | 1.7 |
| CC(=O)N/C=C\N(C)C[SiH3] | 0.0 |

C6H7F (±0.3 kcal/mol)

| isomer | ΔH relative to the lowest isomer listed (kcal/mol) |
| --- | --- |
| C=C(C)CC#CF | 13.7 |
| C=C(C)C1=C[C@H]1F | 4.8 |
| C#C[C@H]1CC[C@@H]1F | 0.0 |

C10H15N10O2P (±0.3 kcal/mol)

| isomer | ΔH relative to the lowest isomer listed (kcal/mol) |
| --- | --- |
| CC[P@](c1nnncc1NNC=O)[C@H](/C=N\c1nnno1)NC | 3.8 |
| CC[P@](c1nnncc1NNC=O)[C@H](/C=N/c1nnno1)NC | 2.7 |
| CC[P@](c1nnncc1NNC=O)[C@@H](/C=N\c1nnno1)NC | 2.3 |
| CC[P@](c1nnncc1NNC=O)[C@@H](/C=N/c1nnno1)NC | 0.0 |